Calculated forces (eV/Å, ±0.009) and positions (Å), distorted molecules. Atoms in the order of the SMILES, hydrogens last

CS/C=C/C=C\C=C\c1ccco1

Energy above the relaxed shape: 10.427 eV

25
forces, positions
C 2.790 5.128 -5.131 -4.896 2.083 -2.323
S -2.437 -1.221 0.563 -3.039 2.053 -2.332
C -13.291 3.736 -8.170 -2.959 0.430 -1.499
C 13.222 -1.698 5.971 -1.869 0.138 -1.141
C 4.331 -3.653 2.546 -1.631 -1.134 -0.633
C -9.251 12.834 -6.992 -0.433 -1.747 0.166
C 7.501 10.552 0.606 0.512 -1.002 0.539
C -3.660 -3.907 -0.392 1.740 -1.332 1.073
C 4.998 2.082 3.741 2.880 -0.767 1.425
C -4.911 19.079 -7.489 4.099 -1.225 2.237
C 6.975 -10.120 7.520 4.897 0.088 2.177
C -1.808 11.940 -3.857 4.202 0.926 1.622
O -1.268 -2.380 -1.450 2.981 0.639 1.275
H 0.896 -2.653 0.844 -5.233 3.124 -2.867
H -1.666 0.776 5.933 -5.264 2.231 -1.446
H -0.824 -2.484 -1.815 -5.414 1.308 -2.722
H 1.583 1.617 1.768 -3.766 -0.322 -1.960
H -0.571 -0.927 -0.052 -1.102 0.948 -1.013
H -0.641 -1.228 0.109 -2.385 -1.793 -0.963
H -0.238 -14.782 2.242 -0.421 -2.600 0.296
H -1.240 -3.496 0.741 0.628 0.257 0.235
H 0.856 -1.180 0.524 1.663 -2.376 1.262
H 2.285 -15.146 3.975 4.175 -2.055 2.429
H -2.723 0.626 -2.719 5.908 0.092 2.895
H -0.909 -3.496 0.986 4.508 2.112 1.355

CC(=O)CC(=C=O)CCl

Energy above the relaxed shape: 6.524 eV

16
forces, positions
C -3.779 2.225 -8.253 -1.925 -0.939 1.887
C -8.547 7.221 3.328 -1.038 -0.130 0.423
O 3.609 -6.929 1.380 -1.592 1.101 0.093
C -2.769 -0.373 -7.284 0.080 -0.732 -0.146
C 1.793 2.682 15.368 0.660 0.263 -1.096
C 2.927 -3.225 -17.095 0.823 0.122 -2.219
O -0.596 0.742 0.921 1.065 -0.125 -3.355
C -4.668 0.301 2.056 1.648 1.420 -0.498
Cl -1.348 0.808 -1.806 2.894 0.756 0.771
H -0.041 0.817 2.188 -2.178 -1.819 1.198
H 1.039 -1.704 -0.601 -2.712 -0.143 2.139
H 4.634 -0.843 4.152 -1.150 -0.895 2.451
H 3.294 -2.052 3.056 0.669 -1.127 0.531
H 1.028 1.924 2.466 -0.350 -1.623 -0.937
H 3.424 -0.013 -0.810 0.631 1.826 0.107
H 0.002 -1.583 0.936 1.996 2.240 -1.202

O=C(O)CC#Cc1ccc(Cl)cc1

Energy above the relaxed shape: 0.354 eV

20
forces, positions
O 0.454 0.882 0.130 0.757 2.006 -3.027
C -1.039 -1.286 0.006 0.500 1.044 -3.672
O 0.460 1.204 -0.015 0.527 0.969 -5.025
C 1.523 -0.675 -1.371 -0.001 -0.283 -3.088
C -0.061 0.036 -0.926 -0.045 -0.322 -1.650
C -0.163 0.279 2.407 -0.078 -0.341 -0.457
C -0.236 -2.177 -3.261 -0.150 -0.301 1.014
C 0.133 2.703 0.258 0.231 0.785 1.693
C 0.922 2.053 0.536 0.131 0.832 3.073
C -0.445 -1.729 1.036 -0.248 -0.273 3.743
Cl 0.000 0.063 -0.990 -0.308 -0.297 5.516
C -0.321 0.483 1.305 -0.569 -1.451 3.039
C 0.301 -0.308 0.202 -0.560 -1.456 1.675
H -0.285 -1.028 0.313 0.804 1.866 -5.338
H -0.532 0.176 0.047 -0.929 -0.548 -3.571
H -0.464 0.671 0.582 0.693 -1.069 -3.507
H 0.141 -0.343 0.316 0.484 1.687 1.130
H -0.208 -0.624 -0.381 0.401 1.752 3.618
H -0.004 -0.398 0.033 -0.886 -2.296 3.617
H -0.175 0.020 -0.228 -0.773 -2.370 1.149

C#C/C(CCc1ccccc1)=N\O

Energy above the relaxed shape: 0.288 eV

24
forces, positions
C -0.015 -0.011 0.008 2.467 -0.428 -2.708
C 0.031 0.017 -0.024 1.571 -0.922 -2.068
C -0.041 -0.007 0.000 0.556 -1.508 -1.248
C 0.011 -0.012 -0.021 0.878 -1.838 0.179
C 0.112 0.024 -0.089 1.261 -0.594 0.993
C -0.627 -0.812 1.326 0.138 0.402 1.079
C -0.184 -0.095 0.236 0.039 1.449 0.164
C -0.022 0.029 0.001 -1.024 2.343 0.218
C 0.246 -0.241 0.017 -2.006 2.203 1.193
C 0.804 -1.388 0.641 -1.917 1.161 2.111
C -0.482 5.206 -4.574 -0.849 0.204 2.108
N 0.023 0.003 0.022 -0.636 -1.751 -1.662
O 0.019 -0.003 -0.011 -0.809 -1.383 -2.993
H -0.003 -0.002 0.004 3.241 0.003 -3.294
H -0.011 0.007 0.002 0.003 -2.322 0.611
H 0.005 -0.006 0.000 1.708 -2.547 0.197
H 0.039 -0.019 -0.010 2.137 -0.127 0.541
H 0.004 0.010 -0.033 1.547 -0.917 1.996
H 0.012 -0.036 0.028 0.799 1.561 -0.598
H -0.001 -0.005 -0.001 -1.084 3.151 -0.498
H -0.016 -0.023 0.032 -2.830 2.899 1.240
H -0.112 0.120 -0.022 -2.673 1.047 2.876
H 0.220 -2.759 2.467 -0.788 -0.539 2.770
H -0.011 -0.001 0.003 -1.728 -1.613 -3.149

C[Si](C)(C)[C@@H]1CC(=O)N1

Energy above the relaxed shape: 4.812 eV

22
forces, positions
C -1.277 6.001 2.432 1.546 1.175 -1.391
Si 2.851 -0.763 2.466 0.022 0.800 -0.319
C 4.229 3.276 -1.071 -0.228 1.977 1.136
C -1.690 0.863 4.362 -1.527 0.509 -1.200
C 3.040 -1.016 -3.046 0.649 -0.695 0.739
C 9.570 0.598 -6.178 0.519 -2.123 -0.002
C -7.077 -3.269 2.989 -0.461 -2.485 0.829
O 2.906 2.645 0.843 -1.385 -3.365 0.782
N -9.921 -1.521 8.196 -0.193 -1.353 1.551
H 1.051 -2.690 1.041 1.216 2.259 -1.921
H 0.753 -1.980 -2.068 1.815 0.534 -2.129
H -1.417 -0.730 -1.187 2.433 1.482 -0.707
H -1.505 -0.445 1.115 -0.981 1.794 1.823
H -1.906 -1.521 -1.143 0.776 2.250 1.747
H -0.883 -0.778 0.088 -0.287 3.039 0.760
H 1.369 1.412 -2.049 -2.282 0.073 -0.364
H 0.098 -2.125 -2.770 -1.394 -0.229 -1.871
H -0.812 -0.339 -0.308 -1.739 1.512 -1.568
H 0.728 1.917 -0.717 1.596 -0.852 1.271
H -2.150 1.016 1.490 1.565 -2.733 -0.146
H -1.483 0.246 -1.631 0.446 -2.088 -1.048
H 3.527 -0.797 -2.855 -1.052 -1.005 2.346

C=C[C@@H]1O[C@@H]1NC(C)=O

Energy above the relaxed shape: 2.136 eV

18
forces, positions
C -3.949 4.068 -0.277 1.853 1.385 1.378
C 4.503 3.961 -1.560 0.501 1.706 1.510
C -4.463 -7.246 0.650 -0.574 0.914 1.689
O -1.003 1.401 -1.613 -0.240 -0.597 1.965
C -1.403 1.460 3.598 -1.046 -0.343 0.783
N 5.214 5.797 3.383 -0.487 -0.414 -0.451
C -2.117 -7.305 -4.581 -0.792 -1.229 -1.332
C 0.407 -0.601 0.272 0.092 -1.306 -2.572
O 0.295 0.816 -0.546 -1.701 -2.063 -1.154
H 1.554 -2.897 0.390 2.036 0.431 1.648
H 0.054 -1.081 0.293 2.507 2.242 1.156
H 0.741 -0.761 -0.095 0.159 2.770 1.416
H 0.404 0.590 0.134 -1.428 1.149 2.314
H 2.175 1.034 0.188 -2.136 -0.761 0.793
H -1.655 -0.716 0.002 0.440 0.099 -0.527
H -0.398 0.873 0.429 -0.102 -2.234 -3.152
H 0.653 -0.145 -0.427 -0.160 -0.403 -3.128
H -1.013 0.752 -0.237 1.178 -1.412 -2.287

CO[C@H]1C=C[C@H](c2ccc(F)cc2)C=C1

Energy above the relaxed shape: 2.150 eV

28
forces, positions
C 0.604 0.899 -1.593 -1.474 3.777 -0.291
O -0.498 0.181 -1.751 -0.698 3.677 0.905
C -2.132 -2.994 2.590 -0.096 2.435 0.987
C 0.321 6.378 4.231 -1.143 1.300 1.170
C 0.348 -5.544 -5.784 -1.288 0.236 0.561
C 0.806 0.621 1.467 -0.374 -0.118 -0.632
C 2.239 -1.433 2.729 0.229 -1.462 -0.448
C -2.079 -0.388 -2.144 0.123 -2.553 -1.277
C 0.964 3.713 2.585 0.623 -3.833 -1.044
C -0.131 -4.035 -1.731 1.403 -3.942 0.111
F -0.248 0.544 -0.064 1.970 -5.181 0.325
C -1.444 4.557 -0.758 1.605 -3.020 1.041
C 0.542 1.656 1.554 1.021 -1.733 0.713
C -0.793 -3.168 -2.111 0.734 0.930 -0.779
C 4.640 5.280 -0.710 0.779 1.982 -0.044
H 0.394 0.577 0.495 -2.341 3.089 -0.367
H 0.053 -0.665 1.356 -0.914 3.680 -1.278
H -0.943 0.005 0.480 -1.689 4.836 -0.385
H 0.450 0.150 0.187 0.416 2.456 1.942
H -0.313 0.696 0.585 -1.850 1.433 1.962
H -0.144 -0.377 0.471 -2.132 -0.415 0.676
H -0.992 0.159 -1.197 -0.912 -0.165 -1.536
H 0.620 -0.146 0.509 -0.536 -2.429 -2.167
H -0.257 -2.431 -1.702 0.436 -4.560 -1.717
H 0.655 -0.357 0.943 2.205 -3.125 1.891
H -0.498 -2.249 -1.417 1.231 -0.803 1.427
H -0.241 0.393 0.739 1.449 0.693 -1.588
H -1.924 -2.020 0.036 1.677 2.784 -0.198

N=C=NCCN

Energy above the relaxed shape: 1.979 eV

13
forces, positions
N 3.131 -3.719 0.517 -0.321 2.938 1.166
C -6.983 14.374 3.854 0.061 1.775 0.786
N 6.384 -8.897 -3.521 0.617 0.871 0.486
C 0.914 -4.186 -1.515 0.440 -0.450 0.828
C 8.020 -0.303 2.943 0.244 -1.331 -0.484
N -4.528 2.739 -6.866 -0.789 -0.917 -1.171
H -2.185 0.735 -1.152 -1.126 3.341 0.836
H -0.129 0.661 -0.324 1.245 -0.916 1.424
H -1.916 -0.051 1.585 -0.462 -0.595 1.305
H -2.082 -0.013 0.511 1.350 -1.265 -0.983
H -0.127 -0.738 0.842 0.159 -2.376 -0.290
H -0.120 1.158 2.045 -0.880 -1.501 -2.078
H -0.380 -1.759 1.081 -0.629 0.061 -1.588